Computed heats of reaction (gas phase, 298.15 K, machine-learned potential, ±0.02 eV):

| reaction | reaction enthalpy (eV) | Gibbs energy of reaction (eV) |
| --- | --- | --- |
| CC#CC=CN + hydrogen, [H][H] ⇌ CC=CC=CN | -1.612 | -1.191 |
| CC#CC=CN + hydrogen bromide, Br ⇌ CC#CCC(N)Br | -0.528 | -0.061 |
| CC#CC=CO + hydrogen, [H][H] ⇌ CC#CCCO | -0.888 | -0.521 |
| CC#CC=CO + water, O ⇌ CC#CC(O)CO | -0.015 | 0.465 |
| CC#CC=Cc1ccccc1 + hydrogen chloride, Cl ⇌ CC#CCC(Cl)c1ccccc1 | -0.403 | 0.086 |
| CC#CC=Cc1ccccc1 + methane, C ⇌ propyne, C#CC + CC=Cc1ccccc1 | 0.351 | 0.342 |
| CC(=O)C=CBr + methylamine, CN ⇌ CN=C(C)C=CBr + water, O | -0.049 | 0.007 |
| CC(=O)C=CBr + water, O ⇌ CC(=O)CC(O)Br | -0.695 | -0.180 |
| CC(=O)C=CC(=O)OO + methane, C ⇌ C=CC(=O)OO + acetone, CC(C)=O | 0.140 | 0.050 |
| CC(=O)C=CC(=O)OO + 1,3-butadiene, C=CC=C ⇌ CC(=O)C1CC=CCC1C(=O)OO | -1.723 | -1.074 |
| CC(=O)C=CC1CCC1 + bromine, BrBr ⇌ CC(=O)C(Br)C(Br)C1CCC1 | -1.114 | -0.603 |
| CC(=O)C=CC1CCC1 + methanol, CO ⇌ COC(C)(O)C=CC1CCC1 | -0.244 | 0.334 |